Distorted molecules, calculated positions (Å), relaxed positions (Å), forces (eV/Å, ±0.009) and work on the way back, half of force times distance (eV). Atoms in the order of the SMILES, hydrogens last

**CS[C@H]1CCC[C@@H]1P(=O)(O)O**

| atom | x (Å) | y (Å) | z (Å) | x0 (Å) | y0 (Å) | z0 (Å) | Fx (eV/Å) | Fy (eV/Å) | Fz (eV/Å) | work (eV) |
| --- | --- | --- | --- | --- | --- | --- | --- | --- | --- | --- |
| C1 | -2.184 | -1.414 | 2.133 | -2.138 | -1.379 | 2.069 | 2.736 | 1.986 | 0.740 | 0.074 |
| S2 | -0.373 | -1.276 | 1.589 | -0.386 | -1.286 | 1.659 | -0.958 | -0.273 | 0.938 | 0.040 |
| C3 | -0.541 | 0.040 | 0.382 | -0.441 | -0.001 | 0.387 | 4.398 | -0.876 | -0.146 | 0.237 |
| C4 | -0.610 | 1.472 | 0.874 | -0.611 | 1.448 | 0.906 | 2.203 | -0.422 | -2.002 | -0.028 |
| C5 | 0.633 | 2.289 | 0.263 | 0.579 | 2.233 | 0.331 | -1.251 | 1.441 | 3.910 | 0.126 |
| C6 | 1.083 | 1.561 | -0.869 | 0.993 | 1.436 | -0.906 | -3.216 | -4.198 | -3.199 | 0.466 |
| C7 | 0.908 | -0.051 | -0.496 | 0.877 | -0.008 | -0.415 | 0.716 | 4.630 | 4.884 | 0.286 |
| P8 | 0.805 | -1.130 | -1.790 | 0.835 | -1.254 | -1.711 | 5.039 | -6.318 | 2.936 | 0.583 |
| O9 | -0.325 | -1.121 | -2.616 | -0.277 | -1.078 | -2.646 | -3.477 | 0.955 | -3.046 | -0.017 |
| O10 | 2.286 | -1.225 | -2.411 | 2.263 | -1.207 | -2.404 | -1.245 | 1.207 | -5.488 | 0.006 |
| O11 | 0.973 | -2.640 | -0.957 | 0.933 | -2.632 | -0.945 | -1.801 | 2.969 | 0.469 | 0.051 |
| H12 | -2.166 | -2.134 | 2.929 | -2.252 | -2.153 | 2.824 | -0.373 | -0.240 | 0.182 | 0.009 |
| H13 | -2.410 | -0.386 | 2.477 | -2.482 | -0.431 | 2.474 | -0.211 | -0.778 | 0.093 | 0.025 |
| H14 | -2.735 | -1.646 | 1.286 | -2.720 | -1.645 | 1.190 | -1.174 | -0.746 | -1.282 | 0.052 |
| H15 | -1.263 | -0.346 | -0.258 | -1.262 | -0.255 | -0.287 | -1.699 | 0.224 | -1.319 | 0.028 |
| H16 | -0.549 | 1.532 | 1.905 | -0.638 | 1.479 | 1.994 | -0.291 | 0.081 | 2.008 | 0.100 |
| H17 | -1.517 | 1.783 | 0.486 | -1.552 | 1.856 | 0.538 | -1.771 | 1.495 | -0.397 | 0.075 |
| H18 | 0.262 | 3.369 | 0.117 | 0.329 | 3.268 | 0.108 | 1.038 | -1.555 | 0.029 | 0.113 |
| H19 | 1.481 | 2.236 | 1.014 | 1.403 | 2.236 | 1.046 | -1.118 | 0.574 | -0.374 | 0.038 |
| H20 | 2.038 | 1.746 | -1.269 | 1.993 | 1.675 | -1.262 | 0.947 | 0.401 | -0.633 | -0.038 |
| H21 | 0.213 | 1.561 | -1.612 | 0.286 | 1.600 | -1.723 | 1.553 | 0.745 | 0.011 | 0.071 |
| H22 | 1.785 | -0.236 | 0.290 | 1.717 | -0.227 | 0.253 | -1.810 | -0.234 | -1.791 | 0.094 |
| H23 | 2.165 | -1.126 | -3.543 | 2.162 | -1.037 | -3.344 | 0.581 | -0.427 | 4.964 | 0.474 |
| H24 | 0.370 | -2.514 | -0.140 | 0.391 | -2.637 | -0.138 | 1.185 | -0.641 | -1.485 | 0.050 |

Sum of the work: 2.917 eV. Energy above the relaxed shape: 3.093 eV

**CC/C=N\OC(=O)CF**

| atom | x (Å) | y (Å) | z (Å) | x0 (Å) | y0 (Å) | z0 (Å) | Fx (eV/Å) | Fy (eV/Å) | Fz (eV/Å) | work (eV) |
| --- | --- | --- | --- | --- | --- | --- | --- | --- | --- | --- |
| C1 | 1.174 | -1.090 | 2.020 | 1.166 | -1.082 | 2.029 | 0.141 | 0.515 | -0.377 | 0.000 |
| C2 | -0.260 | -1.215 | 1.580 | -0.283 | -1.221 | 1.556 | -0.907 | -0.627 | -0.949 | 0.024 |
| C3 | -0.340 | -1.333 | 0.065 | -0.355 | -1.344 | 0.069 | -0.134 | -2.271 | 1.793 | 0.017 |
| N4 | -0.367 | -0.419 | -0.772 | -0.346 | -0.399 | -0.788 | 0.096 | 1.720 | -1.721 | 0.032 |
| O5 | -0.267 | 0.834 | -0.123 | -0.271 | 0.856 | -0.126 | -0.037 | 0.723 | 0.017 | 0.008 |
| C6 | -0.329 | 1.884 | -0.996 | -0.318 | 1.905 | -1.001 | -0.093 | 1.688 | 0.296 | 0.016 |
| O7 | -0.265 | 3.023 | -0.580 | -0.252 | 3.013 | -0.571 | -0.031 | -1.900 | -0.369 | 0.008 |
| C8 | -0.487 | 1.550 | -2.475 | -0.455 | 1.551 | -2.468 | 2.188 | 1.041 | 0.598 | 0.038 |
| F9 | -0.536 | 2.728 | -3.180 | -0.500 | 2.710 | -3.192 | 0.004 | -0.338 | 0.100 | 0.003 |
| H10 | 1.743 | -1.953 | 1.696 | 1.765 | -1.935 | 1.714 | 0.248 | -0.010 | 0.000 | 0.003 |
| H11 | 1.614 | -0.164 | 1.639 | 1.613 | -0.179 | 1.622 | 0.024 | -0.281 | -0.156 | 0.003 |
| H12 | 1.203 | -1.011 | 3.079 | 1.203 | -1.026 | 3.115 | 0.170 | -0.139 | 0.954 | 0.018 |
| H13 | -0.858 | -0.345 | 1.862 | -0.857 | -0.352 | 1.871 | 0.139 | -0.169 | 0.161 | 0.001 |
| H14 | -0.722 | -2.138 | 1.994 | -0.736 | -2.107 | 1.996 | 0.263 | 0.673 | -0.150 | 0.008 |
| H15 | -0.384 | -2.319 | -0.412 | -0.395 | -2.323 | -0.396 | 0.009 | 0.257 | 0.294 | 0.002 |
| H16 | 0.386 | 0.957 | -2.781 | 0.391 | 0.951 | -2.792 | -0.276 | 0.220 | -0.085 | -0.001 |
| H17 | -1.345 | 0.999 | -2.635 | -1.368 | 0.983 | -2.634 | -1.805 | -1.103 | -0.408 | 0.029 |

Sum of the work: 0.209 eV. Energy above the relaxed shape: 0.204 eV

**CP(C)CN(C=O)CCc1ccccc1**

| atom | x (Å) | y (Å) | z (Å) | x0 (Å) | y0 (Å) | z0 (Å) | Fx (eV/Å) | Fy (eV/Å) | Fz (eV/Å) | work (eV) |
| --- | --- | --- | --- | --- | --- | --- | --- | --- | --- | --- |
| C1 | -3.193 | -1.856 | -0.238 | -3.265 | -1.923 | -0.190 | -2.487 | -2.614 | 2.238 | 0.231 |
| P2 | -1.909 | -1.529 | 0.983 | -1.909 | -1.529 | 0.983 | 0.427 | 0.291 | -0.048 | 0.000 |
| C3 | -2.779 | -0.345 | 2.086 | -2.779 | -0.345 | 2.086 | -0.037 | -0.039 | -0.038 | 0.000 |
| C4 | -1.021 | -0.264 | -0.047 | -1.021 | -0.264 | -0.047 | 0.266 | 0.151 | 0.186 | 0.000 |
| N5 | -0.245 | -0.861 | -1.115 | -0.245 | -0.861 | -1.115 | -0.012 | -0.014 | -0.015 | 0.000 |
| C6 | -0.599 | -0.714 | -2.413 | -0.599 | -0.714 | -2.413 | -0.004 | 0.012 | 0.055 | 0.000 |
| O7 | 0.029 | -1.160 | -3.355 | 0.029 | -1.160 | -3.355 | 0.015 | -0.026 | -0.031 | 0.000 |
| C8 | 0.977 | -1.586 | -0.801 | 0.977 | -1.586 | -0.801 | -0.015 | -0.003 | -0.027 | 0.000 |
| C9 | 2.234 | -0.741 | -1.031 | 2.234 | -0.741 | -1.031 | -0.023 | 0.036 | 0.032 | 0.000 |
| C10 | 2.187 | 0.547 | -0.258 | 2.187 | 0.547 | -0.258 | -0.004 | -0.008 | -0.042 | 0.000 |
| C11 | 2.511 | 0.579 | 1.098 | 2.511 | 0.579 | 1.098 | 0.029 | -0.054 | 0.034 | 0.000 |
| C12 | 2.375 | 1.748 | 1.837 | 2.375 | 1.748 | 1.837 | -0.020 | 0.056 | -0.025 | 0.000 |
| C13 | 1.910 | 2.909 | 1.225 | 1.910 | 2.909 | 1.225 | 0.013 | -0.056 | 0.002 | 0.000 |
| C14 | 1.594 | 2.892 | -0.129 | 1.594 | 2.892 | -0.129 | 0.008 | 0.029 | 0.025 | 0.000 |
| C15 | 1.734 | 1.719 | -0.864 | 1.734 | 1.719 | -0.864 | 0.005 | -0.028 | -0.007 | 0.000 |
| H16 | -2.853 | -2.448 | -1.053 | -2.853 | -2.448 | -1.053 | 0.489 | -0.210 | -0.844 | 0.000 |
| H17 | -3.983 | -2.585 | 0.291 | -3.983 | -2.585 | 0.291 | 1.577 | 1.438 | -0.985 | 0.000 |
| H18 | -3.782 | -1.024 | -0.532 | -3.782 | -1.024 | -0.532 | -0.256 | 0.980 | -0.493 | 0.000 |
| H19 | -3.299 | 0.432 | 1.523 | -3.299 | 0.432 | 1.523 | -0.002 | 0.013 | -0.003 | 0.000 |
| H20 | -3.503 | -0.882 | 2.696 | -3.503 | -0.882 | 2.696 | -0.012 | -0.003 | 0.006 | 0.000 |
| H21 | -2.058 | 0.124 | 2.755 | -2.058 | 0.124 | 2.755 | 0.007 | -0.012 | -0.010 | 0.000 |
| H22 | -1.745 | 0.426 | -0.490 | -1.745 | 0.426 | -0.490 | 0.003 | -0.036 | 0.027 | 0.000 |
| H23 | -0.366 | 0.321 | 0.603 | -0.366 | 0.321 | 0.603 | 0.036 | 0.049 | -0.051 | 0.000 |
| H24 | -1.530 | -0.140 | -2.537 | -1.530 | -0.140 | -2.537 | -0.008 | 0.009 | 0.002 | 0.000 |
| H25 | 1.017 | -2.474 | -1.430 | 1.017 | -2.474 | -1.430 | 0.004 | 0.011 | 0.009 | 0.000 |
| H26 | 0.909 | -1.899 | 0.240 | 0.909 | -1.899 | 0.240 | 0.000 | -0.006 | 0.018 | 0.000 |
| H27 | 2.320 | -0.539 | -2.097 | 2.320 | -0.539 | -2.097 | 0.000 | 0.004 | -0.019 | 0.000 |
| H28 | 3.099 | -1.333 | -0.731 | 3.099 | -1.333 | -0.731 | 0.021 | -0.016 | 0.002 | 0.000 |
| H29 | 2.873 | -0.322 | 1.581 | 2.873 | -0.322 | 1.581 | -0.018 | 0.028 | -0.019 | 0.000 |
| H30 | 2.634 | 1.756 | 2.886 | 2.634 | 1.756 | 2.886 | 0.005 | -0.002 | 0.019 | 0.000 |
| H31 | 1.804 | 3.819 | 1.797 | 1.804 | 3.819 | 1.797 | -0.003 | 0.015 | 0.005 | 0.000 |
| H32 | 1.242 | 3.791 | -0.614 | 1.242 | 3.791 | -0.614 | -0.004 | 0.004 | -0.006 | 0.000 |
| H33 | 1.488 | 1.707 | -1.918 | 1.488 | 1.707 | -1.918 | -0.001 | 0.000 | -0.002 | 0.000 |

Sum of the work: 0.231 eV. Energy above the relaxed shape: 0.252 eV

**C[S@](=O)C=C=CCc1cccs1**

| atom | x (Å) | y (Å) | z (Å) | x0 (Å) | y0 (Å) | z0 (Å) | Fx (eV/Å) | Fy (eV/Å) | Fz (eV/Å) | work (eV) |
| --- | --- | --- | --- | --- | --- | --- | --- | --- | --- | --- |
| C1 | -0.714 | -1.434 | -1.978 | -0.713 | -1.500 | -2.032 | 0.401 | -5.943 | -5.449 | 0.343 |
| S2 | 0.599 | -2.489 | -1.391 | 0.670 | -2.368 | -1.277 | 4.498 | 16.691 | 4.231 | 1.411 |
| O3 | 0.202 | -3.700 | -1.525 | 0.499 | -3.797 | -1.623 | -5.191 | -18.633 | -3.440 | 0.301 |
| C4 | 0.032 | -2.211 | 0.530 | 0.083 | -2.146 | 0.396 | -9.859 | -10.994 | -11.815 | 0.183 |
| C5 | 0.723 | -1.534 | 1.044 | 0.751 | -1.387 | 1.220 | 16.709 | 18.673 | 15.802 | 2.997 |
| C6 | 1.457 | -0.489 | 2.065 | 1.429 | -0.569 | 1.980 | -2.230 | -7.068 | -4.097 | 0.488 |
| C7 | 1.239 | 0.958 | 1.901 | 1.188 | 0.924 | 2.026 | -4.267 | -2.765 | 3.300 | 0.362 |
| C8 | 0.212 | 1.378 | 0.920 | 0.207 | 1.414 | 1.008 | -0.651 | -4.684 | 9.495 | 0.335 |
| C9 | 0.479 | 1.988 | -0.098 | 0.480 | 1.969 | -0.212 | 3.160 | 4.858 | -11.505 | 0.611 |
| C10 | -0.714 | 2.295 | -0.966 | -0.690 | 2.286 | -0.956 | 3.928 | 0.220 | 1.001 | 0.051 |
| C11 | -1.623 | 1.937 | -0.074 | -1.834 | 1.960 | -0.284 | -10.096 | 9.616 | -17.959 | 3.061 |
| S12 | -1.601 | 1.225 | 1.140 | -1.489 | 1.271 | 1.244 | 3.110 | -7.624 | 13.906 | 0.722 |
| H13 | -0.539 | -1.538 | -3.149 | -0.574 | -1.568 | -3.109 | -0.256 | 1.045 | 2.155 | 0.032 |
| H14 | -0.646 | -0.566 | -1.566 | -0.708 | -0.461 | -1.704 | 0.124 | 5.614 | 2.022 | 0.151 |
| H15 | -1.635 | -1.983 | -1.885 | -1.634 | -2.003 | -1.742 | -0.485 | 0.029 | 0.714 | 0.051 |
| H16 | -0.817 | -2.684 | 0.771 | -0.831 | -2.670 | 0.650 | -3.018 | -1.842 | 0.225 | -0.005 |
| H17 | 2.159 | -1.068 | 2.761 | 2.210 | -0.965 | 2.619 | -0.910 | 1.524 | -1.152 | 0.137 |
| H18 | 2.102 | 1.409 | 1.888 | 2.140 | 1.430 | 1.856 | 4.724 | 2.794 | -1.402 | 0.142 |
| H19 | 1.013 | 1.211 | 2.972 | 0.868 | 1.199 | 3.033 | -0.754 | 0.334 | -0.612 | 0.034 |
| H20 | 1.508 | 2.181 | -0.561 | 1.488 | 2.146 | -0.560 | -1.367 | -0.338 | 1.289 | 0.020 |
| H21 | -0.698 | 2.693 | -2.002 | -0.683 | 2.740 | -1.934 | -0.420 | -0.213 | 1.319 | 0.037 |
| H22 | -2.799 | 2.263 | -0.612 | -2.854 | 2.096 | -0.601 | 2.849 | -1.294 | 1.973 | 0.041 |

Sum of the work: 11.505 eV. Energy above the relaxed shape: 11.779 eV

**C[C@H]1CC[C@H](CN)C1**

| atom | x (Å) | y (Å) | z (Å) | x0 (Å) | y0 (Å) | z0 (Å) | Fx (eV/Å) | Fy (eV/Å) | Fz (eV/Å) | work (eV) |
| --- | --- | --- | --- | --- | --- | --- | --- | --- | --- | --- |
| C1 | 2.068 | 1.263 | 1.663 | 2.056 | 1.283 | 1.667 | -1.096 | 1.354 | 0.181 | 0.020 |
| C2 | 0.782 | 0.551 | 1.235 | 0.803 | 0.529 | 1.258 | 1.229 | -1.480 | 1.559 | 0.047 |
| C3 | -0.336 | 1.441 | 0.789 | -0.339 | 1.432 | 0.784 | 0.138 | -0.078 | -1.648 | 0.004 |
| C4 | -1.215 | 0.492 | -0.055 | -1.220 | 0.489 | -0.026 | 0.348 | -0.256 | 0.916 | 0.013 |
| C5 | -0.207 | -0.308 | -0.881 | -0.205 | -0.317 | -0.846 | 0.957 | -0.059 | 0.995 | 0.019 |
| C6 | -0.732 | -1.659 | -1.332 | -0.732 | -1.650 | -1.338 | 0.732 | 1.214 | -1.013 | 0.009 |
| N7 | -1.862 | -1.436 | -2.241 | -1.845 | -1.455 | -2.267 | 0.821 | -1.902 | -0.873 | 0.036 |
| C8 | 1.056 | -0.430 | 0.089 | 1.021 | -0.450 | 0.083 | -1.439 | -1.318 | -0.697 | 0.040 |
| H9 | 1.856 | 1.943 | 2.507 | 1.853 | 1.973 | 2.487 | 0.110 | -0.190 | -0.290 | 0.000 |
| H10 | 2.862 | 0.625 | 1.978 | 2.844 | 0.604 | 1.989 | 0.438 | -0.737 | 0.098 | 0.004 |
| H11 | 2.431 | 1.889 | 0.841 | 2.438 | 1.864 | 0.826 | 0.023 | -0.103 | 0.037 | 0.001 |
| H12 | 0.437 | -0.078 | 2.111 | 0.440 | -0.039 | 2.119 | 0.185 | 0.713 | -0.774 | 0.011 |
| H13 | 0.109 | 2.227 | 0.149 | 0.061 | 2.211 | 0.128 | -0.377 | -0.197 | 0.129 | 0.009 |
| H14 | -0.859 | 1.910 | 1.583 | -0.858 | 1.923 | 1.607 | -0.464 | 0.456 | 0.779 | 0.012 |
| H15 | -1.945 | 0.976 | -0.662 | -1.953 | 1.005 | -0.644 | -0.495 | 0.563 | -0.450 | 0.006 |
| H16 | -1.776 | -0.168 | 0.640 | -1.759 | -0.182 | 0.652 | 0.338 | 0.124 | -0.291 | 0.000 |
| H17 | 0.100 | 0.312 | -1.732 | 0.066 | 0.277 | -1.723 | -0.211 | -0.296 | -0.025 | 0.009 |
| H18 | -0.966 | -2.219 | -0.455 | -0.997 | -2.260 | -0.462 | -0.330 | -0.613 | 0.789 | 0.015 |
| H19 | 0.076 | -2.196 | -1.866 | 0.059 | -2.180 | -1.871 | -0.518 | 0.200 | 0.100 | 0.006 |
| H20 | -2.635 | -1.049 | -1.763 | -2.628 | -1.031 | -1.787 | -0.806 | 0.505 | 0.697 | -0.007 |
| H21 | -2.169 | -2.369 | -2.551 | -2.171 | -2.342 | -2.622 | 0.002 | 0.755 | -0.018 | 0.011 |
| H22 | 1.934 | -0.195 | -0.504 | 1.939 | -0.208 | -0.454 | 0.301 | 0.013 | 0.242 | 0.007 |
| H23 | 1.130 | -1.504 | 0.463 | 1.128 | -1.476 | 0.444 | 0.113 | 1.331 | -0.441 | 0.023 |

Sum of the work: 0.296 eV. Energy above the relaxed shape: 0.300 eV